Geometry, calculated (isolated molecules, Å, at the energy minimum):

20
C5H10N2O3
N -0.8571 -0.5946 -0.0887
H 2.2259 1.4004 -1.4638
H 1.5839 2.8626 -0.6969
H -2.1561 -1.9719 0.1088
H 2.3375 1.6003 0.3110
C 1.7392 1.7968 -0.5739
H 1.1872 -1.9357 0.1609
C -2.0019 0.2442 -0.3944
N 2.0163 -0.4808 1.5219
H 1.3399 -0.7092 2.2388
O -4.3618 -0.0935 -0.5647
O 0.4295 1.2392 -0.4307
C 0.2970 -0.0647 -0.1284
H 2.2874 -0.7387 -0.5253
C -3.2844 -0.5701 -0.3385
H -1.9300 0.6890 -1.3879
O -3.1160 -1.8573 -0.0160
H -2.0999 1.0698 0.3121
H 2.8604 -0.9920 1.7403
C 1.5032 -0.8939 0.2156
SMILES: CO/C(CN)=N\CC(=O)O